## Computed isomers (gas phase, 298.15 K)

### C9H9F3O (±0.01 eV)

{"isomer": "FC(F)(F)[C@@H]1C=C[C@@H]([C@H]2CO2)C=C1", "enthalpy_above_the_lowest_of_these_ev": 0.007}
{"isomer": "FC(F)(F)[C@@H]1C=C[C@H]([C@H]2CO2)C=C1", "enthalpy_above_the_lowest_of_these_ev": 0.000}

### C7H8F4O2 (±0.01 eV)

{"isomer": "C=C[C@H](F)OC/C=C\\OC(F)(F)F", "enthalpy_above_the_lowest_of_these_ev": 0.014}
{"isomer": "C=C[C@H](F)OC/C=C/OC(F)(F)F", "enthalpy_above_the_lowest_of_these_ev": 0.000}

### C16H12ClN3 (±0.013 eV)

{"isomer": "C#Cc1cc(C=C)cc(Cl)c1/N=C\\c1cncc(N)c1", "enthalpy_above_the_lowest_of_these_ev": 0.139}
{"isomer": "C#Cc1cc(C=C)cc(Cl)c1/N=C/c1cncc(N)c1", "enthalpy_above_the_lowest_of_these_ev": 0.000}

### C6H9F3O2 (±0.02 eV)

{"isomer": "FC(F)(F)OCCC[C@H]1CO1", "enthalpy_above_the_lowest_of_these_ev": 2.160}
{"isomer": "CC[C@H](C=O)COC(F)(F)F", "enthalpy_above_the_lowest_of_these_ev": 1.198}
{"isomer": "CC(=O)CCCOC(F)(F)F", "enthalpy_above_the_lowest_of_these_ev": 0.835}
{"isomer": "CC(=O)C[C@H](O)CC(F)(F)F", "enthalpy_above_the_lowest_of_these_ev": 0.696}
{"isomer": "COC(=O)CCCC(F)(F)F", "enthalpy_above_the_lowest_of_these_ev": 0.447}
{"isomer": "CC(=O)OCCCC(F)(F)F", "enthalpy_above_the_lowest_of_these_ev": 0.340}
{"isomer": "O=C(O)CCCCC(F)(F)F", "enthalpy_above_the_lowest_of_these_ev": 0.007}
{"isomer": "C[C@H](CC(=O)O)CC(F)(F)F", "enthalpy_above_the_lowest_of_these_ev": 0.000}